## Computed proton affinities (gas phase, 298.15 K, from a machine-learned potential, ±0.4 kcal/mol)

### CN=C(C)C=O

ion formed: atom | proton affinity (kcal/mol)
C[NH+]=C(C)C=O: N | 216.1
CN=C(C)C=[OH+]: O | 194.1

### CN=C(C)CC#N

C[NH+]=C(C)CC#N: N | 220.9
CN=C(C)CC#[NH+]: N | 195.5